Electron affinities of radicals (computed, gas phase, 298.15 K, ±0.02 eV)

radical: anion; electron affinity (eV)
[O]CN1CCOC(Cl)C1: [O-]CN1CCOC(Cl)C1; 2.453